# Conformers, computed (gas phase, atoms numbered as in the SMILES, hydrogens last, ±0.004 eV)

## C=C[C@@H](OC(=O)C[C@@H]1CO1)[S@@](C)=O

conformer: shape | energy above the lowest (eV)
- 1: C1-C2-C3-O4 161°; C2-C3-O4-C5 -159°; C3-O4-C5-O6 6°; O4-C5-C7-C8 95°; C5-C7-C8-C9 31° | 0.000
- 2: C1-C2-C3-O4 4°; C2-C3-O4-C5 -101°; C3-O4-C5-O6 -3°; O4-C5-C7-C8 -105°; C5-C7-C8-C9 144° | 0.018
- 3: C1-C2-C3-O4 139°; C2-C3-O4-C5 -154°; C3-O4-C5-O6 17°; O4-C5-C7-C8 178°; C5-C7-C8-C9 -91° | 0.031
- 4: C1-C2-C3-O4 5°; C2-C3-O4-C5 -148°; C3-O4-C5-O6 4°; O4-C5-C7-C8 84°; C5-C7-C8-C9 -93° | 0.049
- 5: C1-C2-C3-O4 124°; C2-C3-O4-C5 -107°; C3-O4-C5-O6 0°; O4-C5-C7-C8 108°; C5-C7-C8-C9 34° | 0.052

## C=C[C@@H](OC(=O)C[C@H]1CO1)[S@](C)=O

- 1: C1-C2-C3-O4 -1°; C2-C3-O4-C5 -144°; C3-O4-C5-O6 20°; O4-C5-C7-C8 53°; C5-C7-C8-C9 -156° | 0.000
- 2: C1-C2-C3-O4 3°; C2-C3-O4-C5 -127°; C3-O4-C5-O6 3°; O4-C5-C7-C8 120°; C5-C7-C8-C9 -139° | 0.060
- 3: C1-C2-C3-O4 2°; C2-C3-O4-C5 -144°; C3-O4-C5-O6 17°; O4-C5-C7-C8 -172°; C5-C7-C8-C9 95° | 0.063
- 4: C1-C2-C3-O4 128°; C2-C3-O4-C5 -159°; C3-O4-C5-O6 1°; O4-C5-C7-C8 -42°; C5-C7-C8-C9 -143° | 0.091
- 5: C1-C2-C3-O4 7°; C2-C3-O4-C5 -124°; C3-O4-C5-O6 -5°; O4-C5-C7-C8 -24°; C5-C7-C8-C9 -138° | 0.094

## C=C[C@@H](OC(=O)C[C@H]1CO1)c1ccc(OC)cc1

- 1: C1-C2-C3-O4 3°; C2-C3-O4-C5 -148°; C3-O4-C5-O6 0°; O4-C5-C7-C8 -1°; C5-C7-C8-C9 -144° | 0.000
- 2: C1-C2-C3-O4 0°; C2-C3-O4-C5 -158°; C3-O4-C5-O6 7°; O4-C5-C7-C8 58°; C5-C7-C8-C9 87° | 0.001
- 3: C1-C2-C3-O4 -135°; C2-C3-O4-C5 -156°; C3-O4-C5-O6 4°; O4-C5-C7-C8 -175°; C5-C7-C8-C9 95° | 0.009
- 4: C1-C2-C3-O4 0°; C2-C3-O4-C5 -152°; C3-O4-C5-O6 3°; O4-C5-C7-C8 164°; C5-C7-C8-C9 -152° | 0.009

## C=C[C@@H](OC(=O)CC=O)B(O)O

- 1: C1-C2-C3-O4 131°; C2-C3-O4-C5 -173°; C3-O4-C5-O6 5°; O4-C5-C7-C8 75°; C5-C7-C8-O9 -3°; hydrogen bond O12-H···O9 1.95 Å | 0.000
- 2: C1-C2-C3-O4 133°; C2-C3-O4-C5 80°; C3-O4-C5-O6 -1°; O4-C5-C7-C8 51°; C5-C7-C8-O9 127° | 0.140
- 3: C1-C2-C3-O4 119°; C2-C3-O4-C5 -86°; C3-O4-C5-O6 -5°; O4-C5-C7-C8 129°; C5-C7-C8-O9 -140° | 0.157
- 4: C1-C2-C3-O4 130°; C2-C3-O4-C5 73°; C3-O4-C5-O6 2°; O4-C5-C7-C8 -128°; C5-C7-C8-O9 137° | 0.244

## C=C[C@@H](OC(=O)CC=O)C(C)C

- 1: C1-C2-C3-O4 111°; C2-C3-O4-C5 -87°; C3-O4-C5-O6 -4°; O4-C5-C7-C8 133°; C5-C7-C8-O9 -141° | 0.000
- 2: C1-C2-C3-O4 130°; C2-C3-O4-C5 -155°; C3-O4-C5-O6 5°; O4-C5-C7-C8 80°; C5-C7-C8-O9 0° | 0.017
- 3: C1-C2-C3-O4 2°; C2-C3-O4-C5 -131°; C3-O4-C5-O6 0°; O4-C5-C7-C8 78°; C5-C7-C8-O9 0° | 0.025
- 4: C1-C2-C3-O4 -1°; C2-C3-O4-C5 -98°; C3-O4-C5-O6 2°; O4-C5-C7-C8 81°; C5-C7-C8-O9 -1° | 0.030
- 5: C1-C2-C3-O4 119°; C2-C3-O4-C5 -128°; C3-O4-C5-O6 0°; O4-C5-C7-C8 47°; C5-C7-C8-O9 123° | 0.039

## C=C[C@@H](OC(=O)CC=O)C1CCC1

- 1: C1-C2-C3-O4 115°; C2-C3-O4-C5 -84°; C3-O4-C5-O6 -3°; O4-C5-C7-C8 162°; C5-C7-C8-O9 -139° | 0.000
- 2: C1-C2-C3-O4 117°; C2-C3-O4-C5 -94°; C3-O4-C5-O6 1°; O4-C5-C7-C8 77°; C5-C7-C8-O9 -1° | 0.001
- 3: C1-C2-C3-O4 -3°; C2-C3-O4-C5 -92°; C3-O4-C5-O6 -1°; O4-C5-C7-C8 -140°; C5-C7-C8-O9 142° | 0.005
- 4: C1-C2-C3-O4 115°; C2-C3-O4-C5 -86°; C3-O4-C5-O6 -3°; O4-C5-C7-C8 -180°; C5-C7-C8-O9 136° | 0.007
- 5: C1-C2-C3-O4 -1°; C2-C3-O4-C5 -139°; C3-O4-C5-O6 1°; O4-C5-C7-C8 -173°; C5-C7-C8-O9 138° | 0.012